Geometry and vibrations (calculated, gas phase, Å, at the energy minimum):

C[C@@H](Cl)Oc1ccccc1, C8H9ClO:

19
C[C@@H](Cl)Oc1ccccc1 C8H9ClO
C 0.300 0.155 1.237
O -0.648 0.106 -1.019
C 1.540 -2.263 0.614
H 1.260 -0.030 3.138
H 2.015 -3.202 0.366
Cl -2.615 1.350 0.239
C -1.173 1.377 -0.860
H -0.200 1.072 1.507
C 0.731 -1.640 -0.323
H -2.320 1.199 -2.648
H -2.036 2.869 -2.124
H 0.564 -2.070 -1.300
H -0.718 1.930 -2.859
C -1.593 1.880 -2.214
C 1.742 -1.686 1.865
H 2.373 -2.171 2.595
H -0.462 2.038 -0.369
C 1.120 -0.483 2.167
C 0.118 -0.430 -0.010

Frequencies (harmonic, cm-1): 47, 87, 152, 230, 250, 283, 343, 411, 421, 489, 518, 610, 623, 662, 702, 765, 814, 835, 906, 961, 979, 999, 1018, 1047, 1051, 1104, 1152, 1158, 1172, 1199, 1261, 1310, 1329, 1361, 1390, 1426, 1491, 1493, 1497, 1533, 1641, 1652, 3059, 3089, 3144, 3160, 3187, 3194, 3206, 3214, 3223
Zero-point energy: 95.6 kcal/mol
Entropy at 298.15 K (vibrations below 60 cm^-1 counted as 60): 396.4 J/(mol K)
Rotational constants (GHz): 2.573, 0.665, 0.573

C[C@@H](Cl)S(C)(=O)=O, C3H7ClO2S:

14
C[C@@H](Cl)S(C)(=O)=O C3H7ClO2S
H 1.277 0.119 -0.924
H -0.143 1.835 2.290
C 0.045 -1.649 -1.213
Cl -0.741 0.880 -1.843
C 0.004 1.728 1.218
H 0.330 -1.787 -2.253
S -0.196 0.005 0.906
C 0.241 -0.198 -0.831
O 0.820 -0.704 1.628
H -0.998 -1.930 -1.086
H -0.744 2.289 0.668
O -1.575 -0.336 1.074
H 0.668 -2.278 -0.581
H 1.013 2.026 0.946

Frequencies (harmonic, cm-1): 67, 173, 191, 215, 239, 280, 302, 347, 391, 505, 528, 665, 746, 794, 970, 973, 999, 1079, 1111, 1183, 1242, 1301, 1353, 1384, 1414, 1458, 1464, 1495, 1502, 3060, 3066, 3113, 3150, 3156, 3167, 3192
Zero-point energy: 66.2 kcal/mol
Entropy at 298.15 K (vibrations below 60 cm^-1 counted as 60): 375.8 J/(mol K)
Rotational constants (GHz): 2.687, 1.548, 1.254

C[C@@H](Cl)c1ccc(C#N)cc1, C9H8ClN:

19
C[C@@H](Cl)c1ccc(C#N)cc1 C9H8ClN
H 0.864 -0.646 2.749
C 1.553 -2.971 1.647
C 1.053 -1.817 0.959
H 0.296 -0.744 -2.159
H -2.542 0.999 -1.007
C 0.729 -0.662 1.678
N 1.954 -3.905 2.204
Cl 0.477 3.086 -0.750
H 1.155 -2.739 -0.976
H -2.318 2.733 -1.306
C -0.492 1.610 -1.106
H -2.047 2.070 0.311
C 0.895 -1.847 -0.425
C -1.944 1.874 -0.754
C 0.412 -0.724 -1.084
C 0.245 0.449 1.010
H -0.384 1.457 -2.177
H 0.012 1.349 1.562
C 0.080 0.427 -0.376

Frequencies (harmonic, cm-1): 32, 69, 125, 160, 205, 264, 270, 308, 390, 405, 476, 504, 550, 568, 644, 687, 727, 750, 828, 852, 856, 974, 989, 993, 1040, 1074, 1102, 1134, 1199, 1222, 1230, 1274, 1311, 1331, 1373, 1415, 1446, 1493, 1500, 1548, 1615, 1662, 2281, 3046, 3103, 3128, 3144, 3185, 3193, 3212, 3213
Zero-point energy: 91.6 kcal/mol
Entropy at 298.15 K (vibrations below 60 cm^-1 counted as 60): 418.0 J/(mol K)
Rotational constants (GHz): 2.723, 0.447, 0.431

C[C@@H](Cl)c1ccc(F)cc1, C8H8ClF:

18
C[C@@H](Cl)c1ccc(F)cc1 C8H8ClF
H 2.165 -0.346 -0.772
H -0.217 2.556 -0.914
C 0.722 1.438 0.650
C -1.375 -1.668 0.031
C -0.481 -2.419 -0.715
C 0.789 -1.969 -1.016
H -2.356 -2.065 0.250
C 0.297 0.073 0.193
C -0.976 -0.420 0.484
Cl 0.807 1.485 2.455
C 1.171 -0.713 -0.551
H 1.742 1.624 0.324
F -0.864 -3.627 -1.157
H 0.169 3.516 0.527
H -1.656 0.170 1.082
H 1.456 -2.590 -1.594
H -1.203 2.404 0.545
C -0.190 2.552 0.176

Frequencies (harmonic, cm-1): 32, 86, 180, 216, 262, 269, 380, 409, 421, 436, 528, 542, 636, 686, 740, 754, 829, 850, 854, 956, 977, 992, 1034, 1072, 1096, 1125, 1178, 1230, 1268, 1269, 1315, 1323, 1374, 1416, 1454, 1492, 1502, 1554, 1646, 1659, 3047, 3102, 3128, 3144, 3183, 3191, 3217, 3218
Zero-point energy: 87.6 kcal/mol
Entropy at 298.15 K (vibrations below 60 cm^-1 counted as 60): 396.1 J/(mol K)
Rotational constants (GHz): 2.748, 0.567, 0.558

C[C@@H](Cl)c1ccc([N+](=O)[O-])cc1, C8H8ClNO2:

20
C[C@@H](Cl)c1ccc([N+](=O)[O-])cc1 C8H8ClNO2
H 1.272 0.891 2.576
C -2.672 -0.941 -0.931
H -1.800 -2.041 0.700
H -2.375 -0.539 -1.898
O 3.283 2.652 -0.210
C -0.356 -0.641 0.008
C 1.664 1.172 0.496
C 0.995 0.616 1.572
Cl -0.917 -2.981 -1.241
H 0.103 -0.348 -2.070
N 2.741 2.136 0.756
C -1.490 -1.596 -0.242
O 3.029 2.362 1.922
H -3.471 -1.663 -1.084
C 1.358 0.848 -0.818
H -3.043 -0.123 -0.314
C 0.343 -0.065 -1.054
C -0.022 -0.296 1.315
H 1.913 1.302 -1.623
H -0.555 -0.746 2.142

Frequencies (harmonic, cm-1): 30, 56, 71, 145, 182, 231, 264, 294, 344, 374, 416, 462, 528, 531, 629, 648, 700, 717, 772, 800, 850, 871, 875, 983, 990, 998, 1034, 1074, 1100, 1128, 1134, 1198, 1229, 1274, 1316, 1342, 1368, 1387, 1416, 1451, 1493, 1500, 1536, 1587, 1651, 1657, 3046, 3104, 3128, 3144, 3188, 3196, 3236, 3236
Zero-point energy: 94.2 kcal/mol
Entropy at 298.15 K (vibrations below 60 cm^-1 counted as 60): 436.2 J/(mol K)
Rotational constants (GHz): 2.255, 0.368, 0.352

CC[C@@H](Cl)C(C)(C)C, C7H15Cl:

23
CC[C@@H](Cl)C(C)(C)C C7H15Cl
C 0.383 -0.846 1.703
H -0.674 -0.769 1.960
C 0.607 -0.703 0.200
H 2.271 -0.819 -1.190
H 0.192 -2.757 -0.301
H -2.765 2.513 -0.678
C -0.205 -1.771 -0.540
C -1.288 1.045 -0.101
H 0.402 0.728 -1.385
H -1.479 1.130 0.969
H -1.897 0.221 -0.474
H 2.373 -1.940 0.169
H 2.721 -0.226 0.410
H -1.505 2.253 -1.883
C 0.172 0.680 -0.319
C 2.084 -0.930 -0.121
H 0.734 -1.824 2.032
Cl 1.192 1.985 0.409
H -0.139 -1.638 -1.622
H 0.930 -0.083 2.256
C -1.701 2.326 -0.812
H -1.255 -1.760 -0.254
H -1.153 3.183 -0.428

Frequencies (harmonic, cm-1): 59, 94, 192, 209, 225, 252, 255, 265, 303, 326, 352, 379, 424, 456, 521, 680, 776, 824, 900, 951, 953, 964, 970, 1036, 1045, 1068, 1106, 1140, 1216, 1254, 1274, 1292, 1324, 1338, 1396, 1402, 1404, 1419, 1432, 1484, 1486, 1494, 1496, 1505, 1511, 1515, 1517, 1529, 3029, 3032, 3038, 3042, 3051, 3060, 3095, 3100, 3105, 3110, 3116, 3122, 3124, 3134, 3137
Zero-point energy: 130.5 kcal/mol
Entropy at 298.15 K (vibrations below 60 cm^-1 counted as 60): 410.9 J/(mol K)
Rotational constants (GHz): 2.075, 1.315, 1.005